**Computed conformers (isolated molecules, atoms numbered as in the SMILES, hydrogens last, ±0.1 kcal/mol)**

**C[P@@]([C@@H](Cl)CO)N1[C@@H](S)S[C@@H]2CC[C@@H]21**

conformer: shape, relative energy (kcal/mol)
1: C1-P2-C3-Cl4 41°; P2-C3-C5-O6 60°; C3-C5-O6-H21 -84°; C1-P2-N7-C8 122°; N7-C8-S9-H23 -85°, 0.00
2: C1-P2-C3-Cl4 38°; P2-C3-C5-O6 -72°; C3-C5-O6-H21 60°; C1-P2-N7-C8 114°; N7-C8-S9-H23 -81°, 1.34
3: C1-P2-C3-Cl4 -59°; P2-C3-C5-O6 -63°; C3-C5-O6-H21 -60°; C1-P2-N7-C8 135°; N7-C8-S9-H23 -83°, 1.96
4: C1-P2-C3-Cl4 41°; P2-C3-C5-O6 -76°; C3-C5-O6-H21 55°; C1-P2-N7-C8 -41°; N7-C8-S9-H23 -70°, 2.25
5: C1-P2-C3-Cl4 178°; P2-C3-C5-O6 -45°; C3-C5-O6-H21 -166°; C1-P2-N7-C8 129°; N7-C8-S9-H23 -53°, 4.98

**C[P@@]([C@@H](Cl)CO)N1[C@@H]2CC[C@@H]2S[C@@H]1S**

1: C1-P2-C3-Cl4 164°; P2-C3-C5-O6 179°; C3-C5-O6-H21 59°; C1-P2-N7-C8 156°; S12-C13-S14-H29 -38°, 0.00
2: C1-P2-C3-Cl4 -179°; P2-C3-C5-O6 -46°; C3-C5-O6-H21 -59°; C1-P2-N7-C8 163°; S12-C13-S14-H29 -27°, 0.20
3: C1-P2-C3-Cl4 47°; P2-C3-C5-O6 165°; C3-C5-O6-H21 172°; C1-P2-N7-C8 -42°; S12-C13-S14-H29 -37°, 1.03
4: C1-P2-C3-Cl4 178°; P2-C3-C5-O6 -50°; C3-C5-O6-H21 -57°; C1-P2-N7-C8 -56°; S12-C13-S14-H29 -49°, 1.95
5: C1-P2-C3-Cl4 171°; P2-C3-C5-O6 179°; C3-C5-O6-H21 59°; C1-P2-N7-C8 145°; S12-C13-S14-H29 -56°, 2.09

**C[P@@]([C@@H](Cl)CO)N1[C@@H]2CC[C@H]2S[C@@H]1S**

1: C1-P2-C3-Cl4 44°; P2-C3-C5-O6 60°; C3-C5-O6-H21 -81°; C1-P2-N7-C8 -12°; S12-C13-S14-H29 -54°, 0.00
2: C1-P2-C3-Cl4 49°; P2-C3-C5-O6 170°; C3-C5-O6-H21 61°; C1-P2-N7-C8 -15°; S12-C13-S14-H29 60°, 0.05
3: C1-P2-C3-Cl4 31°; P2-C3-C5-O6 53°; C3-C5-O6-H21 -87°; C1-P2-N7-C8 -28°; S12-C13-S14-H29 164°, 0.65
4: C1-P2-C3-Cl4 169°; P2-C3-C5-O6 178°; C3-C5-O6-H21 58°; C1-P2-N7-C8 -33°; S12-C13-S14-H29 -168°, 1.72
5: C1-P2-C3-Cl4 -71°; P2-C3-C5-O6 67°; C3-C5-O6-H21 -43°; C1-P2-N7-C8 34°; S12-C13-S14-H29 -60°, 1.85

**C[P@@]([C@H](Cl)CO)N1[C@@H](S)S[C@@H]2CC[C@@H]21**

1: C1-P2-C3-Cl4 -66°; P2-C3-C5-O6 -178°; C3-C5-O6-H21 -61°; C1-P2-N7-C8 120°; N7-C8-S9-H23 71°, 0.00
2: C1-P2-C3-Cl4 -71°; P2-C3-C5-O6 -179°; C3-C5-O6-H21 -60°; C1-P2-N7-C8 132°; N7-C8-S9-H23 170°, 0.15
3: C1-P2-C3-Cl4 -75°; P2-C3-C5-O6 -87°; C3-C5-O6-H21 75°; C1-P2-N7-C8 -48°; N7-C8-S9-H23 -57°, 0.20
4: C1-P2-C3-Cl4 -63°; P2-C3-C5-O6 60°; C3-C5-O6-H21 58°; C1-P2-N7-C8 127°; N7-C8-S9-H23 -72°, 1.00
5: C1-P2-C3-Cl4 56°; P2-C3-C5-O6 -46°; C3-C5-O6-H21 -61°; C1-P2-N7-C8 156°; N7-C8-S9-H23 175°, 2.44

**Cc1ccc(CC[C@@H](Cl)Br)cc1**

1: C4-C5-C6-C7 73°; C5-C6-C7-C8 58°; C6-C7-C8-Cl9 63°, 0.00
2: C4-C5-C6-C7 92°; C5-C6-C7-C8 -178°; C6-C7-C8-Cl9 -60°, 1.12
3: C4-C5-C6-C7 86°; C5-C6-C7-C8 176°; C6-C7-C8-Cl9 64°, 1.16
4: C4-C5-C6-C7 109°; C5-C6-C7-C8 -66°; C6-C7-C8-Cl9 -50°, 3.14
5: C4-C5-C6-C7 115°; C5-C6-C7-C8 -72°; C6-C7-C8-Cl9 74°, 3.47

**c1ccc(O[C@@H]2ON[C@@H]3CCCO[C@@H]23)cc1**

1: C3-C4-O5-C6 -164°; C4-O5-C6-O7 -75°; N8 on C9 equatorial; C6 on C14 equatorial, 0.00
2: C3-C4-O5-C6 112°; C4-O5-C6-O7 65°; N8 on C9 equatorial; C6 on C14 equatorial, 2.36